Conformers (computed, gas phase, atoms numbered as in the SMILES, hydrogens last, ±0.4 kJ/mol)

**CP(C)[C@@](NO)(Oc1nc(CN)nc2ccnnc12)OC(F)(F)F**

conformer  shape                                                                                                                       energy above the lowest (kJ/mol)
1          C1-P2-C4-N5 -153°; P2-C4-N5-O6 -58°; C4-N5-O6-H32 122°; P2-C4-O7-C8 -179°; C4-O7-C8-N9 11°; hydrogen bond N5-H···N9 2.16 Å  0.00
2          C1-P2-C4-N5 -175°; P2-C4-N5-O6 -67°; C4-N5-O6-H32 106°; P2-C4-O7-C8 -156°; C4-O7-C8-N9 -7°; hydrogen bond N5-H···N9 2.05 Å  0.64
3          C1-P2-C4-N5 106°; P2-C4-N5-O6 -53°; C4-N5-O6-H32 113°; P2-C4-O7-C8 -163°; C4-O7-C8-N9 -2°; hydrogen bond N5-H···N9 2.20 Å   1.51
4          C1-P2-C4-N5 -164°; P2-C4-N5-O6 -161°; C4-N5-O6-H32 -44°; P2-C4-O7-C8 173°; C4-O7-C8-N9 21°; hydrogen bond O6-H···N9 1.76 Å  8.46
5          C1-P2-C4-N5 76°; P2-C4-N5-O6 168°; C4-N5-O6-H32 119°; P2-C4-O7-C8 83°; C4-O7-C8-N9 9°                                       15.68

**CP(C)[C@@H](Nc1ccncn1)O[C@H]1COc2nonc2C1**

conformer  shape                                                                                            energy above the lowest (kJ/mol)
1          C1-P2-C4-N5 75°; P2-C4-N5-C6 -144°; C4-N5-C6-C7 -179°; P2-C4-O12-C13 165°; C4-O12-C13-C14 94°    0.00
2          C1-P2-C4-N5 75°; P2-C4-N5-C6 -144°; C4-N5-C6-C7 177°; P2-C4-O12-C13 161°; C4-O12-C13-C14 99°     1.70
3          C1-P2-C4-N5 -73°; P2-C4-N5-C6 -136°; C4-N5-C6-C7 171°; P2-C4-O12-C13 161°; C4-O12-C13-C14 93°    2.96
4          C1-P2-C4-N5 167°; P2-C4-N5-C6 57°; C4-N5-C6-C7 13°; P2-C4-O12-C13 171°; C4-O12-C13-C14 163°      5.53
5          C1-P2-C4-N5 -55°; P2-C4-N5-C6 -168°; C4-N5-C6-C7 -169°; P2-C4-O12-C13 110°; C4-O12-C13-C14 162°  6.79

**CP(C)[C@@H](Nc1nnc[nH]1)[C@H]1CC[C@@H]2CCC[C@@H]2C1**

conformer  shape                                                                                                                                     energy above the lowest (kJ/mol)
1          C1-P2-C4-N5 150°; P2-C4-N5-C6 81°; C4-N5-C6-N7 132°; P2-C4-C11-C12 52°; C4 on C11 equatorial; C15 on C14 equatorial; C17 on C18 axial     0.00
2          C1-P2-C4-N5 179°; P2-C4-N5-C6 -111°; C4-N5-C6-N7 -13°; P2-C4-C11-C12 177°; C4 on C11 equatorial; C15 on C14 equatorial; C17 on C18 axial  0.67
3          C1-P2-C4-N5 65°; P2-C4-N5-C6 -157°; C4-N5-C6-N7 10°; P2-C4-C11-C12 -56°; C4 on C11 equatorial; C15 on C14 equatorial; C17 on C18 axial    4.03
4          C1-P2-C4-N5 172°; P2-C4-N5-C6 -162°; C4-N5-C6-N7 11°; P2-C4-C11-C12 -38°; C4 on C11 equatorial; C15 on C14 equatorial; C17 on C18 axial   7.64
5          C1-P2-C4-N5 148°; P2-C4-N5-C6 -119°; C4-N5-C6-N7 14°; P2-C4-C11-C12 50°; C4 on C11 equatorial; C15 on C14 equatorial; C17 on C18 axial    8.59